Geometry and vibrations (computed, isolated molecules, Å, at the energy minimum):

CN(/C=C\C(C)(C)C)CCl, C8H16ClN:

Frequencies (harmonic, cm-1): 36, 64, 90, 148, 174, 182, 211, 232, 269, 284, 300, 343, 373, 378, 398, 428, 477, 584, 601, 708, 756, 794, 865, 932, 946, 955, 962, 967, 987, 1052, 1059, 1084, 1139, 1160, 1232, 1244, 1266, 1277, 1319, 1328, 1375, 1397, 1404, 1421, 1442, 1457, 1484, 1486, 1489, 1494, 1500, 1507, 1511, 1520, 1523, 1709, 3016, 3025, 3028, 3038, 3095, 3101, 3105, 3108, 3109, 3112, 3112, 3115, 3140, 3141, 3149, 3192
Zero-point energy: 144.3 kcal/mol
Entropy at 298.15 K (vibrations below 60 cm^-1 counted as 60): 456.8 J/(mol K)
Rotational constants (GHz): 2.530, 0.494, 0.478

26
CN(/C=C\C(C)(C)C)CCl C8H16ClN
H -1.9845 -1.1322 0.2171
C 0.1590 1.6086 0.5405
C -0.8576 0.5668 1.0020
H -2.5507 1.6919 0.2320
Cl 1.2706 -2.2633 -3.5174
H 2.0850 -0.0962 -3.0311
H 1.8911 -0.8982 0.4404
H 0.3102 -0.1101 -3.2948
C -2.2115 1.2645 1.1758
H -0.3476 0.7930 3.0949
C -1.0688 -0.5756 0.0386
H 1.1689 1.2102 0.4899
H -1.1599 -0.7314 2.7220
H -2.1290 2.0697 1.9067
H -2.9710 0.5642 1.5255
H 0.1582 2.4394 1.2481
N 0.9383 -0.5489 -1.3830
H 2.1670 -2.1672 -0.7672
H -0.0969 1.9961 -0.4447
C 2.0543 -1.0899 -0.6158
H -0.7094 -1.8836 -1.5501
C -0.3365 -1.0370 -0.9787
C 1.1422 -0.5620 -2.7687
C -0.4302 -0.0074 2.3577
H 2.9733 -0.5940 -0.9265
H 0.5356 -0.5076 2.2871

CN(/C=C\C(C)(C)C)C[SiH3], C8H19NSi:

Frequencies (harmonic, cm-1): 21, 44, 68, 128, 141, 166, 212, 231, 246, 269, 289, 300, 331, 352, 357, 380, 402, 432, 524, 576, 603, 697, 755, 769, 800, 861, 888, 936, 940, 946, 958, 961, 963, 969, 982, 1051, 1055, 1070, 1136, 1150, 1225, 1236, 1243, 1254, 1283, 1321, 1348, 1396, 1404, 1420, 1439, 1448, 1471, 1483, 1484, 1489, 1496, 1505, 1509, 1512, 1521, 1710, 2244, 2257, 2261, 2909, 2958, 3022, 3025, 3034, 3048, 3057, 3077, 3098, 3103, 3105, 3107, 3111, 3130, 3131, 3139
Zero-point energy: 158.6 kcal/mol
Entropy at 298.15 K (vibrations below 60 cm^-1 counted as 60): 477.7 J/(mol K)
Rotational constants (GHz): 1.671, 0.648, 0.549

29
CN(/C=C\C(C)(C)C)C[SiH3] C8H19NSi
H 2.2679 0.2561 0.8763
H 1.8537 0.4633 2.5850
H -2.8234 -1.5091 3.5713
C -0.3359 -1.0183 2.5527
H -1.9544 0.4890 -2.2124
H 0.0436 -2.0298 2.7842
C 1.7740 -0.2053 1.7285
C 0.1261 0.6133 -1.5966
H -0.1392 -0.4061 3.4364
H -0.8154 -0.1198 -3.4183
C 1.4770 0.8520 -2.2812
N 0.3652 -0.4223 1.4188
H -0.9827 1.6202 -3.1622
H -2.5888 -2.0002 1.2364
H -2.6917 0.2877 1.9702
H -1.0792 1.5737 -0.0663
H 0.1915 -2.2963 0.4129
C -0.1383 1.7310 -0.5914
H 0.6474 1.8057 0.1559
H 2.2964 -1.1429 1.9676
H 0.0817 -1.5634 -1.7586
C 0.1342 -0.7769 -1.0107
C -0.9747 0.6507 -2.6626
H -0.1950 2.6803 -1.1278
Si -2.2012 -1.0624 2.3071
H 1.6837 0.0778 -3.0214
C 0.2139 -1.2161 0.2490
H 2.2885 0.8504 -1.5531
H 1.4750 1.8177 -2.7899

CN(/C=C/C(C)(C)C)Cc1ccc(C#N)cc1, C15H20N2:

Frequencies (harmonic, cm-1): 22, 28, 32, 67, 96, 111, 142, 153, 178, 241, 246, 255, 268, 287, 303, 312, 336, 342, 362, 373, 409, 414, 438, 484, 487, 513, 548, 554, 616, 655, 714, 746, 790, 828, 835, 855, 861, 899, 942, 950, 960, 969, 973, 975, 996, 1003, 1040, 1050, 1053, 1090, 1125, 1149, 1194, 1206, 1218, 1228, 1238, 1244, 1262, 1303, 1313, 1326, 1340, 1367, 1377, 1396, 1400, 1407, 1426, 1442, 1459, 1485, 1490, 1492, 1495, 1500, 1509, 1510, 1517, 1526, 1546, 1614, 1660, 1709, 2280, 2959, 2973, 3021, 3024, 3029, 3062, 3089, 3096, 3100, 3103, 3106, 3108, 3110, 3135, 3155, 3176, 3181, 3195, 3209, 3210
Zero-point energy: 199.6 kcal/mol
Entropy at 298.15 K (vibrations below 60 cm^-1 counted as 60): 559.0 J/(mol K)
Rotational constants (GHz): 1.691, 0.144, 0.142

37
CN(/C=C/C(C)(C)C)Cc1ccc(C#N)cc1 C15H20N2
C -0.8192 -0.6412 0.1638
H 1.7570 4.5597 -1.5501
N 0.3233 0.1595 0.0984
N 4.8748 5.4956 -2.7663
C -2.6424 -1.9644 1.3232
H 1.4810 -0.7157 1.6418
C 4.2494 4.5615 -2.4866
C 1.9613 1.1700 -1.4358
C 1.1002 0.2611 1.3147
H 3.6870 0.0335 -2.0095
H -3.8502 -0.2361 1.8449
H -1.6876 -3.9141 1.2714
C 1.1324 -0.0420 -1.0897
H -1.3056 -0.7603 -0.7962
H -1.8873 -3.2570 2.8979
H 0.4856 0.6762 2.1110
H -3.2836 -3.9117 2.0375
H -3.5348 -1.1712 -0.4940
H -4.5419 -1.7825 2.3591
H 1.7935 -0.9144 -0.9859
H -4.2173 -2.7009 0.0538
H 0.4216 2.5629 -0.9190
C -1.3468 -1.1941 1.2636
C 3.2603 1.0234 -1.9157
H 5.0260 2.0171 -2.6395
C 1.4244 2.4513 -1.3071
H -2.6372 -2.6788 -0.7292
C -3.6127 -1.2210 2.2473
C 2.1704 3.5670 -1.6524
H 0.4551 -0.2555 -1.9191
C -3.2907 -2.1349 -0.0458
H 1.9420 0.9289 1.1464
H -3.1772 -1.0864 3.2383
C 4.0175 2.1321 -2.2700
H -0.8427 -1.0787 2.2171
C -2.3575 -3.3470 1.9178
C 3.4718 3.4083 -2.1361